Calculated vibrations (isolated molecules, harmonic)

FC1CCOCC1, C5H9FO

Harmonic vibrations (cm^-1): 165, 231, 342, 360, 408, 481, 484, 612, 831, 842, 888, 928, 1004, 1010, 1032, 1099, 1136, 1165, 1185, 1206, 1267, 1287, 1315, 1340, 1355, 1383, 1406, 1417, 1424, 1481, 1500, 1506, 1516, 2981, 2983, 3038, 3055, 3057, 3109, 3113, 3119, 3121
Zero-point energy: 87.5 kcal/mol
Entropy at 298.15 K (vibrations below 60 cm^-1 counted as 60): 326.4 J/(mol K)
Rotational constants (GHz): 4.729, 2.237, 1.654

O=[N+]([O-])c1ccc([C@@H]2C=C2c2cccs2)cc1, C13H9NO2S

Harmonic vibrations (cm^-1): 21, 28, 38, 57, 88, 137, 149, 185, 238, 288, 334, 383, 413, 419, 462, 491, 515, 533, 576, 578, 637, 669, 679, 698, 709, 722, 760, 772, 813, 842, 850, 853, 873, 874, 887, 923, 984, 991, 998, 1031, 1053, 1061, 1097, 1113, 1130, 1134, 1196, 1207, 1249, 1255, 1305, 1342, 1377, 1383, 1386, 1451, 1460, 1533, 1551, 1581, 1647, 1653, 1821, 3086, 3182, 3190, 3217, 3231, 3233, 3234, 3254, 3288
Zero-point energy: 117.8 kcal/mol
Entropy at 298.15 K (vibrations below 60 cm^-1 counted as 60): 506.9 J/(mol K)
Rotational constants (GHz): 1.016, 0.180, 0.170